Bond lengths and angles (calculated, gas phase, atoms numbered as in the SMILES, hydrogens last)

CC(C)(C)CC(=O)c1ccc(C#N)cc1:

bond	length (Å)
C1-C2	1.529
C2-C3	1.528
C2-C4	1.528
C2-C5	1.532
C5-C6	1.512
C6=O7	1.213
C6-C8	1.505
C8:C9	1.395
C9:C10	1.388
C10:C11	1.394
C11-C12	1.435
C12#N13	1.158
C11:C14	1.398
C14:C15	1.384
C15:C8	1.397

angle	value (degrees)
C1-C2-C3	108.7
C1-C2-C4	108.7
C1-C2-C5	106.9
C3-C2-C4	110.5
C3-C2-C5	110.9
C4-C2-C5	111.1
C2-C5-C6	117.8
C5-C6-O7	123.3
C5-C6-C8	117.5
O7-C6-C8	119.2
C6-C8-C9	122.8
C6-C8-C15	117.8
C9-C8-C15	119.5
C8-C9-C10	120.4

CC(C)(C)CC(=O)c1ccncc1:

bond	length (Å)
C1-C2	1.528
C2-C3	1.528
C2-C4	1.529
C2-C5	1.532
C5-C6	1.512
C6=O7	1.213
C6-C8	1.505
C8:C9	1.392
C9:C10	1.387
C10:N11	1.338
N11:C12	1.333
C12:C13	1.391
C13:C8	1.392

angle	value (degrees)
C1-C2-C3	110.4
C1-C2-C4	108.8
C1-C2-C5	111.0
C3-C2-C4	108.8
C3-C2-C5	111.0
C4-C2-C5	106.9
C2-C5-C6	118.0
C5-C6-O7	123.5
C5-C6-C8	117.2
O7-C6-C8	119.2
C6-C8-C9	118.7
C6-C8-C13	123.5
C9-C8-C13	117.9
C8-C9-C10	118.9

CC(C)(C)CC=O:

bond	length (Å)
C1-C2	1.528
C2-C3	1.528
C2-C4	1.528
C2-C5	1.530
C5-C6	1.504
C6=O7	1.207

angle	value (degrees)
C1-C2-C3	110.1
C1-C2-C4	109.0
C1-C2-C5	110.7
C3-C2-C4	109.0
C3-C2-C5	110.6
C4-C2-C5	107.3
C2-C5-C6	118.8
C5-C6-O7	126.4

CC(C)C(=O)CC(N)=O:

bond	length (Å)
C1-C2	1.517
C2-C3	1.534
C2-C4	1.511
C4=O5	1.214
C4-C6	1.519
C6-C7	1.525
C7-N8	1.356
C7=O9	1.215

angle	value (degrees)
C1-C2-C3	111.8
C1-C2-C4	111.9
C3-C2-C4	108.0
C2-C4-O5	122.7
C2-C4-C6	116.9
O5-C4-C6	120.3
C4-C6-C7	112.2
C6-C7-N8	114.4
C6-C7-O9	121.6
N8-C7-O9	123.9